Binding of pairs of molecules, calculated (gas phase, best geometry found, against the relaxed molecules far apart, from a machine-learned potential, ±0.4 kJ/mol)

pair: interaction energy (kJ/mol)
NS(=O)(=O)CO with C: -8.4
S=C=S with C1=CCC=C1: -11.1
NCS(N)(=O)=O with C#C: -18.7
Cl[C@@H]1CN1 with ClC(Cl)Cl: -21.4
S with CC(N)=O: -23.7
CP(C)C=O with CSC: -24.6
CC(=O)CC#N with CC=O: -28.9
[SiH3]c1ccn[nH]1 with c1ccncc1: -41.4